# Conformers (computed, gas phase, atoms numbered as in the SMILES, hydrogens last, from a machine-learned potential, ±0.004 eV)

## CC(=O)c1cc(S)no1

| conformer | shape | ΔE (eV) |
| --- | --- | --- |
| 1 | C1-C2-C4-C5 180°; C5-C6-S7-H14 180° | 0.000 |
| 2 | C1-C2-C4-C5 -179°; C5-C6-S7-H14 -2° | 0.048 |
| 3 | C1-C2-C4-C5 0°; C5-C6-S7-H14 179° | 0.097 |
| 4 | C1-C2-C4-C5 0°; C5-C6-S7-H14 -1° | 0.156 |

## OC[C@H]1Cc2nn[nH]c2[C@@H]1F

| conformer | shape | ΔE (eV) |
| --- | --- | --- |
| 1 | H12-O1-C2-C3 -179°; O1-C2-C3-C4 -62° | 0.000 |
| 2 | H12-O1-C2-C3 -68°; O1-C2-C3-C4 -176° | 0.012 |
| 3 | H12-O1-C2-C3 -179°; O1-C2-C3-C4 -177° | 0.018 |
| 4 | H12-O1-C2-C3 65°; O1-C2-C3-C4 -66° | 0.031 |
| 5 | H12-O1-C2-C3 179°; O1-C2-C3-C4 61° | 0.052 |